Calculated electron affinities of radicals (isolated molecules, 298.15 K, machine-learned potential, ±3 kJ/mol)

radical	anion	electron affinity (kJ/mol)
C[Si](C)(CCl)c1cc([N]O)c2ccccc2c1	C[Si](C)(CCl)c1cc([N-]O)c2ccccc2c1	179
C[Si](C)(CCl)c1cc(N[O])c2ccccc2c1	C[Si](C)(CCl)c1cc(N[O-])c2ccccc2c1	153
CC1OC1c1ccc([NH])cc1	CC1OC1c1ccc([NH-])cc1	172